Computed bond lengths and angles (gas phase, atoms numbered as in the SMILES, hydrogens last)

**CC(=O)CC(=S)OCC(C)C**

bond: length (Å)
- C1-C2: 1.505
- C2=O3: 1.208
- C2-C4: 1.525
- C4-C5: 1.499
- C5=S6: 1.630
- C5-O7: 1.326
- O7-C8: 1.441
- C8-C9: 1.517
- C9-C10: 1.523
- C9-C11: 1.522
- C1-H12: 1.085
- C1-H13: 1.090
- C1-H14: 1.090
- C4-H15: 1.088
- C4-H16: 1.093
- C8-H17: 1.089
- C8-H18: 1.089
- C9-H19: 1.092
- C10-H20: 1.090
- C10-H21: 1.092
- C10-H22: 1.089
- C11-H23: 1.088
- C11-H24: 1.092
- C11-H25: 1.090

angle: value (degrees)
- C1-C2-O3: 122.6
- C1-C2-C4: 115.3
- O3-C2-C4: 122.1
- C2-C4-C5: 111.7
- C4-C5-S6: 123.4
- C4-C5-O7: 109.4
- S6-C5-O7: 127.2
- C5-O7-C8: 119.0
- O7-C8-C9: 111.5
- C8-C9-C10: 108.4
- C8-C9-C11: 111.3
- C10-C9-C11: 111.6

**CC(=O)CC(=S)OCNC(C)=O**

bond: length (Å)
- C1-C2: 1.504
- C2=O3: 1.208
- C2-C4: 1.528
- C4-C5: 1.496
- C5=S6: 1.633
- C5-O7: 1.325
- O7-C8: 1.452
- C8-N9: 1.415
- N9-C10: 1.382
- C10-C11: 1.503
- C10=O12: 1.212
- C1-H13: 1.085
- C1-H14: 1.090
- C1-H15: 1.090
- C4-H16: 1.089
- C4-H17: 1.092
- C8-H18: 1.085
- C8-H19: 1.082
- N9-H20: 1.007
- C11-H21: 1.090
- C11-H22: 1.088
- C11-H23: 1.084

angle: value (degrees)
- C1-C2-O3: 122.8
- C1-C2-C4: 115.4
- O3-C2-C4: 121.9
- C2-C4-C5: 110.2
- C4-C5-S6: 123.7
- C4-C5-O7: 109.3
- S6-C5-O7: 126.9
- C5-O7-C8: 118.0
- O7-C8-N9: 111.3
- C8-N9-C10: 119.3
- N9-C10-C11: 114.5
- N9-C10-O12: 121.8
- C11-C10-O12: 123.7

**CC(=O)CC(=S)OCS**

bond: length (Å)
- C1-C2: 1.503
- C2=O3: 1.207
- C2-C4: 1.533
- C4-C5: 1.500
- C5=S6: 1.630
- C5-O7: 1.336
- O7-C8: 1.433
- C8-S9: 1.794
- C1-H10: 1.085
- C1-H11: 1.091
- C1-H12: 1.090
- C4-H13: 1.085
- C4-H14: 1.092
- C8-H15: 1.084
- C8-H16: 1.086
- S9-H17: 1.338

angle: value (degrees)
- C1-C2-O3: 122.9
- C1-C2-C4: 117.5
- O3-C2-C4: 119.7
- C2-C4-C5: 112.6
- C4-C5-S6: 123.6
- C4-C5-O7: 110.3
- S6-C5-O7: 126.0
- C5-O7-C8: 118.4
- O7-C8-S9: 113.8